Enthalpies of homolysis (computed, gas phase, 298.15 K, from a machine-learned potential, ±2 kJ/mol):

**C=C(c1ccc(N)cc1)C1CC1**

bond	radicals formed	enthalpy of homolysis (kJ/mol)
N-H	C=C(c1ccc([NH])cc1)C1CC1 + [H]	372.2
C-H	C=C([C]1CC1)c1ccc(N)cc1 + [H]	398.3
C-C	C=[C]c1ccc(N)cc1 + [CH]1CC1	425.0
C-N	C=C(c1cc[c]cc1)C1CC1 + [NH2]	433.6
C-H	C=C(c1ccc(N)cc1)C1[CH]C1 + [H]	455.2
C-H	[CH]=C(c1ccc(N)cc1)C1CC1 + [H]	464.6
C-H	C=C(c1[c]cc(N)cc1)C1CC1 + [H]	467.6
C-C	C=[C]C1CC1 + Nc1cc[c]cc1	470.5
C-H	C=C(c1c[c]c(N)cc1)C1CC1 + [H]	472.7

**C=Cc1cccc(NCN)c1**

bond	radicals formed	enthalpy of homolysis (kJ/mol)
C-N	C=Cc1cccc([NH])c1 + [CH2]N	290.0
C-N	[CH2]Nc1cccc(C=C)c1 + [NH2]	335.6
N-H	C=Cc1cccc([N]CN)c1 + [H]	372.0
C-H	C=Cc1cccc(N[CH]N)c1 + [H]	379.8
C-N	C=Cc1c[c]ccc1 + [NH]CN	420.3
N-H	C=Cc1cccc(NC[NH])c1 + [H]	425.5
C-H	C=[C]c1cccc(NCN)c1 + [H]	434.1
C-H	C=Cc1[c]c(NCN)ccc1 + [H]	466.7
C-H	[CH]=Cc1cccc(NCN)c1 + [H]	468.0
C-H	C=Cc1c[c]cc(NCN)c1 + [H]	470.6
C-H	C=Cc1cc[c]c(NCN)c1 + [H]	470.7
C-H	C=Cc1[c]ccc(NCN)c1 + [H]	474.3
C-C	[CH]=C + NCNc1c[c]ccc1	484.4

**COc1ccc(Br)nc1**

bond	radicals formed	enthalpy of homolysis (kJ/mol)
C-O	[CH3] + [O]c1ccc(Br)nc1	274.4
C-Br	COc1cc[c]nc1 + [Br]	326.7
C-H	[CH2]Oc1ccc(Br)nc1 + [H]	411.3
C-O	C[O] + Brc1cc[c]cn1	427.6
C-H	COc1[c]nc(Br)cc1 + [H]	446.9
C-H	COc1[c]cc(Br)nc1 + [H]	471.6
C-H	COc1c[c]c(Br)nc1 + [H]	476.8

**COc1ccc(C=CC(=O)O)cc1**

bond	radicals formed	enthalpy of homolysis (kJ/mol)
C-O	[CH3] + [O]c1ccc(C=CC(=O)O)cc1	263.9
C-H	[CH2]Oc1ccc(C=CC(=O)O)cc1 + [H]	410.4
C-O	C[O] + O=C(O)C=Cc1cc[c]cc1	430.1
C-C	[CH]=Cc1ccc(OC)cc1 + O=[C]O	444.8
C-H	COc1ccc([C]=CC(=O)O)cc1 + [H]	445.0
C-O	COc1ccc(C=C[C]=O)cc1 + [OH]	453.7
O-H	COc1ccc(C=CC([O])=O)cc1 + [H]	457.3
C-H	COc1c[c]c(C=CC(=O)O)cc1 + [H]	470.1
C-H	COc1ccc(C=[C]C(=O)O)cc1 + [H]	471.3
C-H	COc1[c]cc(C=CC(=O)O)cc1 + [H]	472.1
C-C	COc1cc[c]cc1 + [CH]=CC(=O)O	504.4